Calculated conformers of C[C@@H](c1ccccc1)[C@@H]1CN[C@@H]2CCC[C@]21NN (isolated molecules, atoms numbered as in the SMILES, hydrogens last, from a machine-learned potential, ±0.004 eV)

conformer	shape	energy above the lowest (eV)
1	C1-C2-C3-C4 60°; C1-C2-C9-C10 180°; C15-C16-N17-N18 -156°; C16-N17-N18-H40 -95°; hydrogen bond N18-H···N11 2.06 Å	0.000
2	C1-C2-C3-C4 -123°; C1-C2-C9-C10 179°; C15-C16-N17-N18 -172°; C16-N17-N18-H40 70°	0.049
3	C1-C2-C3-C4 63°; C1-C2-C9-C10 -177°; C15-C16-N17-N18 -169°; C16-N17-N18-H40 152°	0.105
4	C1-C2-C3-C4 -131°; C1-C2-C9-C10 -79°; C15-C16-N17-N18 -156°; C16-N17-N18-H40 -95°; hydrogen bond N18-H···N11 2.09 Å	0.144
5	C1-C2-C3-C4 -142°; C1-C2-C9-C10 60°; C15-C16-N17-N18 -153°; C16-N17-N18-H40 -96°; hydrogen bond N18-H···N11 2.06 Å	0.145